Computed positions (Å) and forces (kcal/mol/Å, ±0.2), distorted molecules. Atoms in the order of the SMILES, hydrogens last

## O=C(CO)/N=C/Cc1ccccc1

Energy above the relaxed shape: 190.3 kcal/mol

O1: at (2.615, 1.156, -2.611); force (32.1, 13.5, -6.6)
C2: at (2.785, 0.678, -1.537); force (-114.0, -61.4, 68.6)
C3: at (3.650, 0.924, -0.337); force (28.5, 6.4, -57.0)
O4: at (4.362, 2.110, -0.671); force (4.0, -20.4, -41.5)
N5: at (1.807, -0.418, -1.020); force (-62.4, 37.2, -36.4)
C6: at (0.510, -0.161, -1.230); force (32.7, -16.7, -52.5)
C7: at (-0.573, -1.330, -1.138); force (292.4, 50.0, 313.0)
C8: at (-1.490, -0.972, -0.127); force (-63.2, 72.4, 155.7)
C9: at (-0.989, -0.857, 1.362); force (82.6, -22.2, 23.8)
C10: at (-1.565, -0.400, 2.607); force (-158.6, -30.2, -387.3)
C11: at (-2.962, 0.065, 2.193); force (-42.1, 48.2, 55.5)
C12: at (-3.497, 0.207, 0.903); force (20.4, -64.9, -64.1)
C13: at (-2.739, -0.355, -0.368); force (77.4, -5.1, 242.2)
H14: at (4.173, -0.086, -0.319); force (5.2, 31.9, 15.6)
H15: at (3.078, 1.130, 0.541); force (-12.6, -9.9, 11.6)
H16: at (4.167, 2.106, -1.663); force (23.3, 22.0, 40.7)
H17: at (0.070, 0.716, -1.809); force (25.8, -9.6, 23.4)
H18: at (0.265, -2.033, -0.714); force (-53.8, -4.3, -30.2)
H19: at (-1.033, -1.452, -1.858); force (-156.4, -61.4, -304.9)
H20: at (0.189, -1.181, 1.498); force (-67.9, 13.3, -14.5)
H21: at (-1.359, -0.227, 3.464); force (85.4, 33.7, 240.3)
H22: at (-3.780, 0.601, 3.093); force (61.9, -44.6, -59.8)
H23: at (-4.591, 0.296, 0.656); force (29.5, 15.4, 21.4)
H24: at (-2.976, -0.414, -1.280); force (-70.4, 6.6, -157.0)

## C[S@@](=O)/C=C/Br

Energy above the relaxed shape: 33.2 kcal/mol

C1: at (0.568, 1.547, -0.288); force (86.4, 134.0, 104.8)
S2: at (-0.380, 0.532, -1.069); force (-67.3, -141.7, -69.5)
O3: at (0.424, -0.430, -1.950); force (-17.9, 43.5, 27.1)
C4: at (-0.730, -0.443, 0.404); force (-61.1, 64.0, 35.3)
C5: at (-0.390, -1.672, 0.502); force (28.5, -111.8, -8.5)
Br6: at (-0.696, -3.028, 2.011); force (3.1, 42.3, -33.6)
H7: at (1.502, 1.166, 0.140); force (-9.9, -12.8, 4.2)
H8: at (0.054, 2.258, 0.541); force (16.8, -45.9, -43.7)
H9: at (0.943, 2.252, -0.995); force (2.6, 17.8, -19.2)
H10: at (-1.406, 0.020, 1.174); force (22.8, -3.4, -17.9)
H11: at (0.075, -2.228, -0.344); force (-4.0, 14.0, 21.1)

## C=C(C)C[C@@](O)(CO)OC

Energy above the relaxed shape: 4.5 kcal/mol

C1: at (-2.087, 0.786, -1.630); force (-1.2, 10.1, -5.8)
C2: at (-1.473, 0.006, -0.738); force (-14.2, 2.4, -1.7)
C3: at (-2.167, -0.366, 0.528); force (-2.7, 1.9, 12.5)
C4: at (-0.114, -0.546, -1.016); force (2.2, -19.5, 0.2)
C5: at (1.004, 0.031, -0.166); force (1.4, 42.7, 12.6)
O6: at (2.177, -0.474, -0.653); force (21.7, -22.4, -8.6)
C7: at (1.072, 1.579, -0.249); force (6.9, -27.6, -36.6)
O8: at (2.264, 2.047, 0.352); force (-11.1, -6.2, 7.6)
O9: at (0.874, -0.202, 1.256); force (3.2, 1.3, -23.7)
C10: at (0.965, -1.566, 1.594); force (-8.1, 0.5, 42.2)
H11: at (-3.066, 1.238, -1.469); force (5.6, -7.3, 2.6)
H12: at (-1.599, 1.054, -2.556); force (1.2, -0.4, -2.1)
H13: at (-3.143, 0.109, 0.621); force (0.1, -1.2, -5.1)
H14: at (-2.304, -1.443, 0.614); force (0.5, -2.5, -1.5)
H15: at (-1.594, -0.053, 1.397); force (4.3, -0.9, 1.9)
H16: at (0.138, -0.381, -2.073); force (1.7, 0.0, 8.3)
H17: at (-0.087, -1.642, -0.849); force (-3.3, 10.4, -4.1)
H18: at (2.920, 0.069, -0.359); force (-7.3, 3.2, 1.7)
H19: at (0.172, 1.947, 0.177); force (-14.5, 17.2, 12.7)
H20: at (1.096, 1.828, -1.335); force (1.9, 1.1, 19.3)
H21: at (2.174, 1.736, 1.263); force (6.5, 4.9, -0.9)
H22: at (1.076, -1.592, 2.709); force (3.4, -1.4, -23.0)
H23: at (1.786, -2.069, 1.111); force (7.7, -1.5, -3.0)
H24: at (0.037, -2.081, 1.385); force (-6.1, -4.9, -5.6)